Bond dissociation enthalpy by substituent, computed (gas phase, 298.15 K, from a machine-learned potential, ±2 kJ/mol)

substituent	molecule	product	bond dissociation enthalpy (kJ/mol)
hydroxymethyl	CC(C)(C)CC(N)CCO	CC(C)(C)[CH]C(N)CCO + [H]	407.2
benzyl	CC(C)(C)CC(N)CCc1ccccc1	CC(C)(C)[CH]C(N)CCc1ccccc1 + [H]	407.4
cyclopropyl	CC(C)(C)CC(N)CC1CC1	CC(C)(C)[CH]C(N)CC1CC1 + [H]	407.8
bromo	CC(C)(C)CC(N)CBr	CC(C)(C)[CH]C(N)CBr + [H]	407.8
acetamido	CC(=O)NCC(N)CC(C)(C)C	CC(=O)NCC(N)[CH]C(C)(C)C + [H]	407.9
mercapto	CC(C)(C)CC(N)CS	CC(C)(C)[CH]C(N)CS + [H]	408.3
dimethylamino	CN(C)CC(N)CC(C)(C)C	CN(C)CC(N)[CH]C(C)(C)C + [H]	409.0
hydroxy	CC(C)(C)CC(N)CO	CC(C)(C)[CH]C(N)CO + [H]	409.3
phenyl	CC(C)(C)CC(N)Cc1ccccc1	CC(C)(C)[CH]C(N)Cc1ccccc1 + [H]	410.3
methylsulfonyl	CC(C)(C)CC(N)CS(C)(=O)=O	CC(C)(C)[CH]C(N)CS(C)(=O)=O + [H]	410.4
aminomethyl	CC(C)(C)CC(N)CCN	CC(C)(C)[CH]C(N)CCN + [H]	410.7
trifluoromethyl	CC(C)(C)CC(N)CC(F)(F)F	CC(C)(C)[CH]C(N)CC(F)(F)F + [H]	410.7
carbamoyl	CC(C)(C)CC(N)CC(N)=O	CC(C)(C)[CH]C(N)CC(N)=O + [H]	410.8
tert-butyl	CC(C)(C)CC(N)CC(C)(C)C	CC(C)(C)[CH]C(N)CC(C)(C)C + [H]	410.8
ethyl	CCCC(N)CC(C)(C)C	CCCC(N)[CH]C(C)(C)C + [H]	410.8
methoxy	COCC(N)CC(C)(C)C	COCC(N)[CH]C(C)(C)C + [H]	410.9
carboxy	CC(C)(C)CC(N)CC(=O)O	CC(C)(C)[CH]C(N)CC(=O)O + [H]	411.4
nitro	CC(C)(C)CC(N)C[N+](=O)[O-]	CC(C)(C)[CH]C(N)C[N+](=O)[O-] + [H]	411.4
formyl	CC(C)(C)CC(N)CC=O	CC(C)(C)[CH]C(N)CC=O + [H]	411.9
H	CC(N)CC(C)(C)C	CC(N)[CH]C(C)(C)C + [H]	412.2
isopropyl	CC(C)CC(N)CC(C)(C)C	CC(C)CC(N)[CH]C(C)(C)C + [H]	412.3
acetyl	CC(=O)CC(N)CC(C)(C)C	CC(=O)CC(N)[CH]C(C)(C)C + [H]	412.4
ethynyl	C#CCC(N)CC(C)(C)C	C#CCC(N)[CH]C(C)(C)C + [H]	412.6
vinyl	C=CCC(N)CC(C)(C)C	C=CCC(N)[CH]C(C)(C)C + [H]	412.9
methyl	CCC(N)CC(C)(C)C	CCC(N)[CH]C(C)(C)C + [H]	412.9
amino	CC(C)(C)CC(N)CN	CC(C)(C)[CH]C(N)CN + [H]	413.0
fluoro	CC(C)(C)CC(N)CF	CC(C)(C)[CH]C(N)CF + [H]	413.3
methylthio	CSCC(N)CC(C)(C)C	CSCC(N)[CH]C(C)(C)C + [H]	413.3
acetoxy	CC(=O)OCC(N)CC(C)(C)C	CC(=O)OCC(N)[CH]C(C)(C)C + [H]	413.6
chloro	CC(C)(C)CC(N)CCl	CC(C)(C)[CH]C(N)CCl + [H]	413.7
cyano	CC(C)(C)CC(N)CC#N	CC(C)(C)[CH]C(N)CC#N + [H]	414.4
methoxycarbonyl	COC(=O)CC(N)CC(C)(C)C	COC(=O)CC(N)[CH]C(C)(C)C + [H]	417.7

substituent	molecule	product	bond dissociation enthalpy (kJ/mol)
dimethylamino	CN(C)C(C=O)NC(=O)c1ccccc1	CN(C)C(C=O)N[C]=O + [c]1ccccc1	426.7
ethyl	CCC(C=O)NC(=O)c1ccccc1	CCC(C=O)N[C]=O + [c]1ccccc1	427.3
H	O=CCNC(=O)c1ccccc1	O=[C]NCC=O + [c]1ccccc1	427.3
methyl	CC(C=O)NC(=O)c1ccccc1	CC(C=O)N[C]=O + [c]1ccccc1	427.3
cyclopropyl	O=CC(NC(=O)c1ccccc1)C1CC1	O=[C]NC(C=O)C1CC1 + [c]1ccccc1	427.3
aminomethyl	NCC(C=O)NC(=O)c1ccccc1	NCC(C=O)N[C]=O + [c]1ccccc1	427.3
phenyl	O=CC(NC(=O)c1ccccc1)c1ccccc1	O=[C]NC(C=O)c1ccccc1 + [c]1ccccc1	427.5
isopropyl	CC(C)C(C=O)NC(=O)c1ccccc1	CC(C)C(C=O)N[C]=O + [c]1ccccc1	427.7
tert-butyl	CC(C)(C)C(C=O)NC(=O)c1ccccc1	CC(C)(C)C(C=O)N[C]=O + [c]1ccccc1	427.8
vinyl	C=CC(C=O)NC(=O)c1ccccc1	C=CC(C=O)N[C]=O + [c]1ccccc1	428.0
methoxy	COC(C=O)NC(=O)c1ccccc1	COC(C=O)N[C]=O + [c]1ccccc1	428.1
amino	NC(C=O)NC(=O)c1ccccc1	NC(C=O)N[C]=O + [c]1ccccc1	428.2
ethynyl	C#CC(C=O)NC(=O)c1ccccc1	C#CC(C=O)N[C]=O + [c]1ccccc1	428.4
methylthio	CSC(C=O)NC(=O)c1ccccc1	CSC(C=O)N[C]=O + [c]1ccccc1	428.4
fluoro	O=CC(F)NC(=O)c1ccccc1	O=[C]NC(F)C=O + [c]1ccccc1	431.0
mercapto	O=CC(S)NC(=O)c1ccccc1	O=[C]NC(S)C=O + [c]1ccccc1	431.5
methoxycarbonyl	COC(=O)C(C=O)NC(=O)c1ccccc1	COC(=O)C(C=O)N[C]=O + [c]1ccccc1	431.6
acetoxy	CC(=O)OC(C=O)NC(=O)c1ccccc1	CC(=O)OC(C=O)N[C]=O + [c]1ccccc1	431.7
chloro	O=CC(Cl)NC(=O)c1ccccc1	O=[C]NC(Cl)C=O + [c]1ccccc1	432.2
acetyl	CC(=O)C(C=O)NC(=O)c1ccccc1	CC(=O)C(C=O)N[C]=O + [c]1ccccc1	432.3
hydroxymethyl	O=CC(CO)NC(=O)c1ccccc1	O=[C]NC(C=O)CO + [c]1ccccc1	432.5
acetamido	CC(=O)NC(C=O)NC(=O)c1ccccc1	CC(=O)NC(C=O)N[C]=O + [c]1ccccc1	432.6
formyl	O=CC(C=O)NC(=O)c1ccccc1	O=[C]NC(C=O)C=O + [c]1ccccc1	433.0
trifluoromethyl	O=CC(NC(=O)c1ccccc1)C(F)(F)F	O=[C]NC(C=O)C(F)(F)F + [c]1ccccc1	433.1
carbamoyl	NC(=O)C(C=O)NC(=O)c1ccccc1	NC(=O)C(C=O)N[C]=O + [c]1ccccc1	433.2
cyano	N#CC(C=O)NC(=O)c1ccccc1	N#CC(C=O)N[C]=O + [c]1ccccc1	433.7
bromo	O=CC(Br)NC(=O)c1ccccc1	O=[C]NC(Br)C=O + [c]1ccccc1	433.8
hydroxy	O=CC(O)NC(=O)c1ccccc1	O=[C]NC(O)C=O + [c]1ccccc1	434.8
methylsulfonyl	CS(=O)(=O)C(C=O)NC(=O)c1ccccc1	CS(=O)(=O)C(C=O)N[C]=O + [c]1ccccc1	437.1
nitro	O=CC(NC(=O)c1ccccc1)[N+](=O)[O-]	O=[C]NC(C=O)[N+](=O)[O-] + [c]1ccccc1	437.7
carboxy	O=CC(NC(=O)c1ccccc1)C(=O)O	O=[C]NC(C=O)C(=O)O + [c]1ccccc1	442.5

substituent	molecule	product	bond dissociation enthalpy (kJ/mol)
phenyl	N#CCC(=O)Cc1ccccc1	N#CC[C]=O + [CH2]c1ccccc1	314.5
4-methylphenyl	Cc1ccc(CC(=O)CC#N)cc1	[CH2]c1ccc(C)cc1 + N#CC[C]=O	314.6
cyano	N#CCC(=O)CC#N	[CH2]C#N + N#CC[C]=O	315.0
formyl	N#CCC(=O)CC=O	N#CC[C]=O + [CH2]C=O	327.7
dimethylamino	CN(C)CC(=O)CC#N	[CH2]N(C)C + N#CC[C]=O	327.9
methylthio	CSCC(=O)CC#N	[CH2]SC + N#CC[C]=O	331.0
acetamido	CC(=O)NCC(=O)CC#N	[CH2]NC(C)=O + N#CC[C]=O	336.3
nitro	N#CCC(=O)C[N+](=O)[O-]	N#CC[C]=O + [CH2][N+](=O)[O-]	336.7
chloro	N#CCC(=O)CCl	N#CC[C]=O + [CH2]Cl	340.3
methoxycarbonyl	COC(=O)CC(=O)CC#N	[CH2]C(=O)OC + N#CC[C]=O	342.8
hydroxy	N#CCC(=O)CO	N#CC[C]=O + [CH2]O	350.6
acetoxy	CC(=O)OCC(=O)CC#N	[CH2]OC(C)=O + N#CC[C]=O	352.0
trifluoromethyl	N#CCC(=O)CC(F)(F)F	N#CC[C]=O + [CH2]C(F)(F)F	354.4
dihydroxyboryl	N#CCC(=O)CB(O)O	N#CC[C]=O + [CH2]B(O)O	359.2
allyl	C=CCCC(=O)CC#N	[CH2]CC=C + N#CC[C]=O	364.0
H	CC(=O)CC#N	[CH3] + N#CC[C]=O	364.9
aminomethyl	N#CCC(=O)CCN	N#CC[C]=O + [CH2]CN	369.4
carboxymethyl	N#CCC(=O)CCC(=O)O	N#CC[C]=O + [CH2]CC(=O)O	369.8